Bond strengths (calculated, isolated molecules, 298.15 K, some bonds left out, ±3 kJ/mol)

**Cc1ccc(C=NO)cc1Cc1ccns1**

{"bond": "C-H", "radicals_formed": "Cc1ccc(C=NO)cc1Cc1[c]cns1 + [H]", "bond_dissociation_enthalpy_kj_per_mol": 487}
{"bond": "C-H", "radicals_formed": "Cc1c[c]c(C=NO)cc1Cc1ccns1 + [H]", "bond_dissociation_enthalpy_kj_per_mol": 474}
{"bond": "C-H", "radicals_formed": "Cc1ccc(C=NO)[c]c1Cc1ccns1 + [H]", "bond_dissociation_enthalpy_kj_per_mol": 474}
{"bond": "C-H", "radicals_formed": "Cc1[c]cc(C=NO)cc1Cc1ccns1 + [H]", "bond_dissociation_enthalpy_kj_per_mol": 472}
{"bond": "C-C", "radicals_formed": "Cc1cc[c]cc1Cc1ccns1 + [CH]=NO", "bond_dissociation_enthalpy_kj_per_mol": 472}
{"bond": "C-H", "radicals_formed": "Cc1ccc(C=NO)cc1Cc1c[c]ns1 + [H]", "bond_dissociation_enthalpy_kj_per_mol": 462}
{"bond": "C-C", "radicals_formed": "[CH3] + ON=Cc1cc[c]c(Cc2ccns2)c1", "bond_dissociation_enthalpy_kj_per_mol": 438}
{"bond": "C-C", "radicals_formed": "[CH2]c1cc(C=NO)ccc1C + [c]1ccns1", "bond_dissociation_enthalpy_kj_per_mol": 400}
{"bond": "C-C", "radicals_formed": "Cc1[c]cc(C=NO)cc1 + [CH2]c1ccns1", "bond_dissociation_enthalpy_kj_per_mol": 378}
{"bond": "C-H", "radicals_formed": "[CH2]c1ccc(C=NO)cc1Cc1ccns1 + [H]", "bond_dissociation_enthalpy_kj_per_mol": 371}
{"bond": "O-H", "radicals_formed": "Cc1ccc(C=N[O])cc1Cc1ccns1 + [H]", "bond_dissociation_enthalpy_kj_per_mol": 348}
{"bond": "C-H", "radicals_formed": "Cc1ccc(C=NO)cc1[CH]c1ccns1 + [H]", "bond_dissociation_enthalpy_kj_per_mol": 344}
{"bond": "N-O", "radicals_formed": "Cc1ccc(C=[N])cc1Cc1ccns1 + [OH]", "bond_dissociation_enthalpy_kj_per_mol": 263}

**Cc1ccc(CO)c(C(F)F)c1CO**

{"bond": "C-H", "radicals_formed": "Cc1c[c]c(CO)c(C(F)F)c1CO + [H]", "bond_dissociation_enthalpy_kj_per_mol": 472}
{"bond": "C-H", "radicals_formed": "Cc1[c]cc(CO)c(C(F)F)c1CO + [H]", "bond_dissociation_enthalpy_kj_per_mol": 471}
{"bond": "C-F", "radicals_formed": "Cc1ccc(CO)c([CH]F)c1CO + [F]", "bond_dissociation_enthalpy_kj_per_mol": 458}
{"bond": "O-H", "radicals_formed": "Cc1ccc(CO)c(C(F)F)c1C[O] + [H]", "bond_dissociation_enthalpy_kj_per_mol": 447}
{"bond": "O-H", "radicals_formed": "Cc1ccc(C[O])c(C(F)F)c1CO + [H]", "bond_dissociation_enthalpy_kj_per_mol": 447}
{"bond": "C-C", "radicals_formed": "Cc1ccc(CO)[c]c1CO + F[CH]F", "bond_dissociation_enthalpy_kj_per_mol": 438}
{"bond": "C-C", "radicals_formed": "[CH3] + OCc1[c]ccc(CO)c1C(F)F", "bond_dissociation_enthalpy_kj_per_mol": 434}
{"bond": "C-H", "radicals_formed": "Cc1ccc(CO)c([C](F)F)c1CO + [H]", "bond_dissociation_enthalpy_kj_per_mol": 413}
{"bond": "C-C", "radicals_formed": "Cc1cc[c]c(C(F)F)c1CO + [CH2]O", "bond_dissociation_enthalpy_kj_per_mol": 413}
{"bond": "C-C", "radicals_formed": "Cc1[c]c(C(F)F)c(CO)cc1 + [CH2]O", "bond_dissociation_enthalpy_kj_per_mol": 410}
{"bond": "C-H", "radicals_formed": "[CH2]c1ccc(CO)c(C(F)F)c1CO + [H]", "bond_dissociation_enthalpy_kj_per_mol": 379}
{"bond": "C-H", "radicals_formed": "Cc1ccc(CO)c(C(F)F)c1[CH]O + [H]", "bond_dissociation_enthalpy_kj_per_mol": 361}
{"bond": "C-H", "radicals_formed": "Cc1ccc([CH]O)c(C(F)F)c1CO + [H]", "bond_dissociation_enthalpy_kj_per_mol": 356}
{"bond": "C-O", "radicals_formed": "[CH2]c1ccc(C)c(CO)c1C(F)F + [OH]", "bond_dissociation_enthalpy_kj_per_mol": 347}
{"bond": "C-O", "radicals_formed": "[CH2]c1c(C)ccc(CO)c1C(F)F + [OH]", "bond_dissociation_enthalpy_kj_per_mol": 344}